## Bonds broken and formed (calculated, isolated molecules, 298.15 K, bond dissociation enthalpies in kJ/mol, from a machine-learned potential, ±1.9 kJ/mol)

C#CNC(=O)NF + methane (C) → CNC(=O)NF + acetylene (C#C): ΔH -10.2 kJ/mol
  broken: N-C in C#CNC(=O)NF 514.8, C-H in methane (C) 438.0
  formed: N-C in CNC(=O)NF 405.8, C-H in acetylene (C#C) 557.2